# Effects of one substituent (computed, isolated molecules, 298.15 K, ±2 kJ/mol)

## Bond dissociation enthalpy

substituent	molecule	product	bond dissociation enthalpy (kJ/mol)
carbamoyl	CC(=O)Nc1cccc(C(=O)NCC(N)=O)c1	CC(=O)Nc1c[c]ccc1 + NC(=O)CN[C]=O	432
methoxycarbonyl	COC(=O)CNC(=O)c1cccc(NC(C)=O)c1	COC(=O)CN[C]=O + CC(=O)Nc1c[c]ccc1	430
fluoro	CC(=O)Nc1cccc(C(=O)NCF)c1	CC(=O)Nc1c[c]ccc1 + O=[C]NCF	428
vinyl	C=CCNC(=O)c1cccc(NC(C)=O)c1	C=CCN[C]=O + CC(=O)Nc1c[c]ccc1	426
acetyl	CC(=O)CNC(=O)c1cccc(NC(C)=O)c1	CC(=O)CN[C]=O + CC(=O)Nc1c[c]ccc1	430
amino	CC(=O)Nc1cccc(C(=O)NCN)c1	CC(=O)Nc1c[c]ccc1 + NCN[C]=O	427
methylthio	CSCNC(=O)c1cccc(NC(C)=O)c1	CSCN[C]=O + CC(=O)Nc1c[c]ccc1	427
cyano	CC(=O)Nc1cccc(C(=O)NCC#N)c1	CC(=O)Nc1c[c]ccc1 + N#CCN[C]=O	434
trifluoromethyl	CC(=O)Nc1cccc(C(=O)NCC(F)(F)F)c1	CC(=O)Nc1c[c]ccc1 + O=[C]NCC(F)(F)F	432
H	CNC(=O)c1cccc(NC(C)=O)c1	CN[C]=O + CC(=O)Nc1c[c]ccc1	426
dimethylamino	CC(=O)Nc1cccc(C(=O)NCN(C)C)c1	CC(=O)Nc1c[c]ccc1 + CN(C)CN[C]=O	424
methoxy	COCNC(=O)c1cccc(NC(C)=O)c1	COCN[C]=O + CC(=O)Nc1c[c]ccc1	426
tert-butyl	CC(=O)Nc1cccc(C(=O)NCC(C)(C)C)c1	CC(=O)Nc1c[c]ccc1 + CC(C)(C)CN[C]=O	427
ethyl	CCCNC(=O)c1cccc(NC(C)=O)c1	CCCN[C]=O + CC(=O)Nc1c[c]ccc1	426
hydroxymethyl	CC(=O)Nc1cccc(C(=O)NCCO)c1	CC(=O)Nc1c[c]ccc1 + O=[C]NCCO	430
acetoxy	CC(=O)Nc1cccc(C(=O)NCOC(C)=O)c1	CC(=O)Nc1c[c]ccc1 + CC(=O)OCN[C]=O	429
cyclopropyl	CC(=O)Nc1cccc(C(=O)NCC2CC2)c1	CC(=O)Nc1c[c]ccc1 + O=[C]NCC1CC1	426
nitro	CC(=O)Nc1cccc(C(=O)NC[N+](=O)[O-])c1	CC(=O)Nc1c[c]ccc1 + O=[C]NC[N+](=O)[O-]	439
isopropyl	CC(=O)Nc1cccc(C(=O)NCC(C)C)c1	CC(=O)Nc1c[c]ccc1 + CC(C)CN[C]=O	427
ethynyl	C#CCNC(=O)c1cccc(NC(C)=O)c1	C#CCN[C]=O + CC(=O)Nc1c[c]ccc1	428

## Deprotonation enthalpy

substituent	molecule	product	deprotonation enthalpy (kJ/mol)
cyano	CC(=O)CCCCCC#N	CC(=O)CCCC[CH-]C#N	1552
acetyl	CC(=O)CCCCCC(C)=O	CC(=O)[CH-]CCCCC(C)=O	1491
methoxycarbonyl	COC(=O)CCCCCC(C)=O	COC(=O)[CH-]CCCCC(C)=O	1534
methylsulfonyl	CC(=O)CCCCCS(C)(=O)=O	CC(=O)CCCC[CH-]S(C)(=O)=O	1517
formyl	CC(=O)CCCCCC=O	CC(=O)CCCC[CH-]C=O	1513
nitro	CC(=O)CCCCC[N+](=O)[O-]	CC(=O)CCCC[CH-][N+](=O)[O-]	1474
carbamoyl	CC(=O)CCCCCC(N)=O	CC(=O)CCCC[CH-]C(N)=O	1542
carboxy	CC(=O)CCCCCC(=O)O	CC(=O)CCCC[CH-]C(=O)O	1517

## Proton affinity

substituent	molecule	product	proton affinity (kJ/mol)
4-fluorophenyl	CC(N)(C#N)c1ccc(F)cc1	CC([NH3+])(C#N)c1ccc(F)cc1	860
4-nitrophenyl	CC(N)(C#N)c1ccc([N+](=O)[O-])cc1	CC([NH3+])(C#N)c1ccc([N+](=O)[O-])cc1	835
bromo	CC(N)(Br)C#N	CC([NH3+])(Br)C#N	808
acetyl	CC(=O)C(C)(N)C#N	CC(=O)C(C)([NH3+])C#N	866
acetamido	CC(=O)NC(C)(N)C#N	CC(=O)NC(C)([NH3+])C#N	887
propynyl	CC#CC(C)(N)C#N	CC#CC(C)([NH3+])C#N	865
propargyl	C#CCC(C)(N)C#N	C#CCC(C)([NH3+])C#N	864
methylthio	CSC(C)(N)C#N	CSC(C)([NH3+])C#N	854
carboxymethyl	CC(N)(C#N)CC(=O)O	CC([NH3+])(C#N)CC(=O)O	880
carboxy	CC(N)(C#N)C(=O)O	CC([NH3+])(C#N)C(=O)O	849
methyl	CC(C)(N)C#N	CC(C)([NH3+])C#N	855
4-methylphenyl	Cc1ccc(C(C)(N)C#N)cc1	Cc1ccc(C(C)([NH3+])C#N)cc1	878
mercapto	CC(N)(S)C#N	CC([NH3+])(S)C#N	841
cyanomethyl	CC(N)(C#N)CC#N	CC([NH3+])(C#N)CC#N	829
cyclopropyl	CC(N)(C#N)C1CC1	CC([NH3+])(C#N)C1CC1	871
nitro	CC(N)(C#N)[N+](=O)[O-]	CC([NH3+])(C#N)[N+](=O)[O-]	781
4-methoxyphenyl	COc1ccc(C(C)(N)C#N)cc1	COc1ccc(C(C)([NH3+])C#N)cc1	883
ethyl	CCC(C)(N)C#N	CCC(C)([NH3+])C#N	864
phenyl	CC(N)(C#N)c1ccccc1	CC([NH3+])(C#N)c1ccccc1	871
hydroxymethyl	CC(N)(C#N)CO	CC([NH3+])(C#N)CO	868